## Molecules in contact (calculated, gas phase, best geometry found, against the relaxed molecules far apart, from a machine-learned potential, ±0.1 kcal/mol)

| pair | energy gained on contact (kcal/mol) |
| --- | --- |
| O=CCOC[SiH3] with CNC | 5.1 |
| CC(CN)CN with Cc1ccccc1 | 4.4 |
| CO/C=C/CN with c1ccsc1 | 4.0 |
| C[C@@H](Cl)C#N with C=C | 2.8 |
| C=C[C@@H](O)SC with Nc1ccccc1 | 8.9 |
| S with CC=O | 3.5 |
| S=CS with Oc1ccccc1 | 7.7 |
| ClC[C@@H]1C=N1 with Clc1ccccc1 | 5.3 |
| OC[C@@H](Br)CF with F | 8.4 |
| NC[P@@H]S with CC(C)=O | 4.2 |
| BCCC#N with F | 9.2 |
| NCCC=S with c1cnc[nH]1 | 8.0 |